**Computed isomers (gas phase, 298.15 K, ±0.8 kJ/mol)**

C5H8O4:

isomer: enthalpy above the lowest of these (kJ/mol)
O=C(O)C/C=C\C(O)O: 0
O=C(O)C/C=C/C(O)O: 2

C7H11NO2:

CO/N=C/C=C/CC(C)=O: 0
CO/N=C\C=C\CC(C)=O: 3
CO/N=C/C=C\CC(C)=O: 6
CO/N=C\C=C/CC(C)=O: 10

C4H5ClO:

C/C(C=O)=C\Cl: 0
C/C(C=O)=C/Cl: 9